# Computed effects of one substituent (isolated molecules, 298.15 K, machine-learned potential, ±2 kJ/mol)

## Bond dissociation enthalpy

substituent: molecule | product | bond dissociation enthalpy (kJ/mol)
vinyl: C=CCC(=O)N(C)CCN | [CH2]C=C + CN([C]=O)CCN | 294
isopropenyl: C=C(C)CC(=O)N(C)CCN | [CH2]C(=C)C + CN([C]=O)CCN | 303
ethynyl: C#CCC(=O)N(C)CCN | C#C[CH2] + CN([C]=O)CCN | 308
phenyl: CN(CCN)C(=O)Cc1ccccc1 | CN([C]=O)CCN + [CH2]c1ccccc1 | 311
dimethylamino: CN(C)CC(=O)N(C)CCN | [CH2]N(C)C + CN([C]=O)CCN | 320
cyano: CN(CCN)C(=O)CC#N | CN([C]=O)CCN + [CH2]C#N | 323
formyl: CN(CCN)C(=O)CC=O | CN([C]=O)CCN + [CH2]C=O | 328
methylthio: CSCC(=O)N(C)CCN | [CH2]SC + CN([C]=O)CCN | 329
mercapto: CN(CCN)C(=O)CS | CN([C]=O)CCN + [CH2]S | 329
amino: CN(CCN)C(=O)CN | CN([C]=O)CCN + [CH2]N | 330
methoxy: COCC(=O)N(C)CCN | [CH2]OC + CN([C]=O)CCN | 335
acetyl: CC(=O)CC(=O)N(C)CCN | [CH2]C(C)=O + CN([C]=O)CCN | 339
methoxycarbonyl: COC(=O)CC(=O)N(C)CCN | [CH2]C(=O)OC + CN([C]=O)CCN | 342
acetamido: CC(=O)NCC(=O)N(C)CCN | [CH2]NC(C)=O + CN([C]=O)CCN | 342
chloro: CN(CCN)C(=O)CCl | CN([C]=O)CCN + [CH2]Cl | 343
cyclopropyl: CN(CCN)C(=O)CC1CC1 | CN([C]=O)CCN + [CH2]C1CC1 | 343
nitro: CN(CCN)C(=O)C[N+](=O)[O-] | CN([C]=O)CCN + [CH2][N+](=O)[O-] | 346
carboxy: CN(CCN)C(=O)CC(=O)O | CN([C]=O)CCN + [CH2]C(=O)O | 346
bromo: CN(CCN)C(=O)CBr | CN([C]=O)CCN + [CH2]Br | 348
fluoro: CN(CCN)C(=O)CF | CN([C]=O)CCN + [CH2]F | 352
acetoxy: CC(=O)OCC(=O)N(C)CCN | [CH2]OC(C)=O + CN([C]=O)CCN | 354
silyl: CN(CCN)C(=O)C[SiH3] | CN([C]=O)CCN + [CH2][SiH3] | 354
tert-butyl: CN(CCN)C(=O)CC(C)(C)C | CN([C]=O)CCN + [CH2]C(C)(C)C | 356
hydroxy: CN(CCN)C(=O)CO | CN([C]=O)CCN + [CH2]O | 357
trifluoromethyl: CN(CCN)C(=O)CC(F)(F)F | CN([C]=O)CCN + [CH2]C(F)(F)F | 357
methyl: CCC(=O)N(C)CCN | [CH2]C + CN([C]=O)CCN | 357
isopropyl: CC(C)CC(=O)N(C)CCN | [CH2]C(C)C + CN([C]=O)CCN | 358
ethyl: CCCC(=O)N(C)CCN | [CH2]CC + CN([C]=O)CCN | 358
carbamoyl: CN(CCN)C(=O)CC(N)=O | CN([C]=O)CCN + [CH2]C(N)=O | 358
H: CC(=O)N(C)CCN | [CH3] + CN([C]=O)CCN | 361
aminomethyl: CN(CCN)C(=O)CCN | CN([C]=O)CCN + [CH2]CN | 365
benzyl: CN(CCN)C(=O)CCc1ccccc1 | CN([C]=O)CCN + [CH2]Cc1ccccc1 | 365
methylsulfonyl: CN(CCN)C(=O)CS(C)(=O)=O | CN([C]=O)CCN + [CH2]S(C)(=O)=O | 377
hydroxymethyl: CN(CCN)C(=O)CCO | CN([C]=O)CCN + [CH2]CO | 379

acetamido: CC(=O)NC(C)CCc1ccccc1 | CC(=O)NC(C)C[CH]c1ccccc1 + [H] | 364
hydroxymethyl: CC(CO)CCc1ccccc1 | CC(CO)C[CH]c1ccccc1 + [H] | 364
methyl: CC(C)CCc1ccccc1 | CC(C)C[CH]c1ccccc1 + [H] | 366
cyclopropyl: CC(CCc1ccccc1)C1CC1 | CC(C[CH]c1ccccc1)C1CC1 + [H] | 366
acetoxy: CC(=O)OC(C)CCc1ccccc1 | CC(=O)OC(C)C[CH]c1ccccc1 + [H] | 367
aminomethyl: CC(CN)CCc1ccccc1 | CC(CN)C[CH]c1ccccc1 + [H] | 367
isopropyl: CC(C)C(C)CCc1ccccc1 | CC(C)C(C)C[CH]c1ccccc1 + [H] | 367
benzyl: CC(CCc1ccccc1)Cc1ccccc1 | CC(C[CH]c1ccccc1)Cc1ccccc1 + [H] | 368
amino: CC(N)CCc1ccccc1 | CC(N)C[CH]c1ccccc1 + [H] | 368
hydroxy: CC(O)CCc1ccccc1 | CC(O)C[CH]c1ccccc1 + [H] | 368
trifluoromethyl: CC(CCc1ccccc1)C(F)(F)F | CC(C[CH]c1ccccc1)C(F)(F)F + [H] | 368
methylsulfonyl: CC(CCc1ccccc1)S(C)(=O)=O | CC(C[CH]c1ccccc1)S(C)(=O)=O + [H] | 368
ethyl: CCC(C)CCc1ccccc1 | CCC(C)C[CH]c1ccccc1 + [H] | 368
nitroamino: CC(CCc1ccccc1)N[N+](=O)[O-] | CC(C[CH]c1ccccc1)N[N+](=O)[O-] + [H] | 369
formyl: CC(C=O)CCc1ccccc1 | CC(C=O)C[CH]c1ccccc1 + [H] | 370
phenyl: CC(CCc1ccccc1)c1ccccc1 | CC(C[CH]c1ccccc1)c1ccccc1 + [H] | 370
carbamoyl: CC(CCc1ccccc1)C(N)=O | CC(C[CH]c1ccccc1)C(N)=O + [H] | 370
fluoro: CC(F)CCc1ccccc1 | CC(F)C[CH]c1ccccc1 + [H] | 371
tert-butyl: CC(CCc1ccccc1)C(C)(C)C | CC(C[CH]c1ccccc1)C(C)(C)C + [H] | 371
methylthio: CSC(C)CCc1ccccc1 | CSC(C)C[CH]c1ccccc1 + [H] | 371
mercapto: CC(S)CCc1ccccc1 | CC(S)C[CH]c1ccccc1 + [H] | 371
carboxy: CC(CCc1ccccc1)C(=O)O | CC(C[CH]c1ccccc1)C(=O)O + [H] | 372
methoxycarbonyl: COC(=O)C(C)CCc1ccccc1 | COC(=O)C(C)C[CH]c1ccccc1 + [H] | 372
chloro: CC(Cl)CCc1ccccc1 | CC(Cl)C[CH]c1ccccc1 + [H] | 372
bromo: CC(Br)CCc1ccccc1 | CC(Br)C[CH]c1ccccc1 + [H] | 372
dimethylamino: CC(CCc1ccccc1)N(C)C | CC(C[CH]c1ccccc1)N(C)C + [H] | 373
hydroperoxy: CC(CCc1ccccc1)OO | CC(C[CH]c1ccccc1)OO + [H] | 373
vinyl: C=CC(C)CCc1ccccc1 | C=CC(C)C[CH]c1ccccc1 + [H] | 373
ethynyl: C#CC(C)CCc1ccccc1 | C#CC(C)C[CH]c1ccccc1 + [H] | 373
methoxy: COC(C)CCc1ccccc1 | COC(C)C[CH]c1ccccc1 + [H] | 374
acetyl: CC(=O)C(C)CCc1ccccc1 | CC(=O)C(C)C[CH]c1ccccc1 + [H] | 374
cyano: CC(C#N)CCc1ccccc1 | CC(C#N)C[CH]c1ccccc1 + [H] | 374
nitro: CC(CCc1ccccc1)[N+](=O)[O-] | CC(C[CH]c1ccccc1)[N+](=O)[O-] + [H] | 374

## Proton affinity

substituent: molecule | product | proton affinity (kJ/mol)
trifluoromethoxy: N=C(CB(O)O)OC(F)(F)F | [NH2+]=C(CB(O)O)OC(F)(F)F | 909
formyl: N=C(C=O)CB(O)O | [NH2+]=C(C=O)CB(O)O | 912
H: N=CCB(O)O | [NH2+]=CCB(O)O | 923
hydroxy: N=C(O)CB(O)O | [NH2+]=C(O)CB(O)O | 949
methylthio: CSC(=N)CB(O)O | CSC(=[NH2+])CB(O)O | 950
phenyl: N=C(CB(O)O)c1ccccc1 | [NH2+]=C(CB(O)O)c1ccccc1 | 965